Proton affinity by substituent, computed (gas phase, 298.15 K, ±2 kJ/mol):

substituent	molecule	product	proton affinity (kJ/mol)
hydroxy	O=CN(CO)Cc1ccco1	OCN(C=[OH+])Cc1ccco1	885
H	CN(C=O)Cc1ccco1	CN(C=[OH+])Cc1ccco1	900
isopropenyl	C=C(C)CN(C=O)Cc1ccco1	C=C(C)CN(C=[OH+])Cc1ccco1	902
propargyl	C#CCCN(C=O)Cc1ccco1	C#CCCN(C=[OH+])Cc1ccco1	905
isopropyl	CC(C)CN(C=O)Cc1ccco1	CC(C)CN(C=[OH+])Cc1ccco1	906
vinyl	C=CCN(C=O)Cc1ccco1	C=CCN(C=[OH+])Cc1ccco1	907